# Enthalpies of isomers (computed, gas phase, 298.15 K)

## C17H20N2O (±0.9 kcal/mol)

isomer,relative enthalpy (kcal/mol)
CC[C@H]1CC[C@@H](C=O)c2cc3c(nc21)CC[C@@H](C#N)C3,0.0
c1ccc(C[C@H]2CC[C@@H]3NCc4oncc4[C@H]3C2)cc1,31.6

## C4H3F3N2 (±0.4 kcal/mol)

isomer,relative enthalpy (kcal/mol)
Fc1ccnn1C(F)F,1.4
Fc1[nH]ncc1C(F)F,0.0

## C14H16N4O2 (±0.9 kcal/mol)

isomer,relative enthalpy (kcal/mol)
CCC(=O)Nc1cc2c(C)cc(C/C=N/O)cc2nn1,0.0
NN[C@H]1CC[C@@H](Cc2cc3nnccc3cc2C=O)O1,14.6

## C11H12O (±0.2 kcal/mol)

isomer,relative enthalpy (kcal/mol)
C=Cc1cccc(/C=C\CO)c1,2.0
C=Cc1cccc(/C=C/CO)c1,0.0

## C11H11Cl (±0.2 kcal/mol)

isomer,relative enthalpy (kcal/mol)
ClC/C=C/C=C\c1ccccc1,2.3
ClC/C=C\C=C\c1ccccc1,1.4
ClC/C=C\C=C/c1ccccc1,3.9
ClC/C=C/C=C/c1ccccc1,0.0

## C3H5BBrNO2 (±0.4 kcal/mol)

isomer,relative enthalpy (kcal/mol)
N#C[C@H](CBr)B(O)O,0.0
N#C[C@H](Br)CB(O)O,3.8
OB(O)/C=C/C=N/Br,32.6

## C16H16FN3O2S (±0.3 kcal/mol)

isomer,relative enthalpy (kcal/mol)
CS[C@]12CNCN[C@H]1[C@@H]2OC(=O)c1ccnc2ccc(F)cc12,0.3
CS[C@]12CNCN[C@H]1[C@H]2OC(=O)c1ccnc2ccc(F)cc12,0.0

## C15H20N2 (±0.3 kcal/mol)

isomer,relative enthalpy (kcal/mol)
C=C[C@H](N/C=C\C1CCC1)c1ccc(N)cc1,0.2
C=C[C@H](N/C=C/C1CCC1)c1ccc(N)cc1,0.0